Electron affinities of radicals, calculated (gas phase, 298.15 K, machine-learned potential, ±0.5 kcal/mol)

radical: anion | electron affinity (kcal/mol)
NC(=O)[CH]N=CCC(=O)O: NC(=O)[CH-]N=CCC(=O)O | 53.3
NC(=O)CN=C[CH]C(=O)O: NC(=O)CN=C[CH-]C(=O)O | 66.3
[NH]C(=O)CN=CCC(=O)O: [NH-]C(=O)CN=CCC(=O)O | 85.8
NC(=O)CN=CCC([O])=O: NC(=O)CN=CCC(=O)[O-] | 91.0